Conformers, computed (gas phase, atoms numbered as in the SMILES, hydrogens last, ±0.4 kJ/mol)

C=C(C)C/C(=N/Cc1ccc(OC)cc1)OC:

conformer: shape, relative energy (kJ/mol)
1: C1-C2-C4-C5 133°; C2-C4-C5-N6 102°; C5-N6-C7-C8 82°; N6-C7-C8-C9 67°; C10-C11-O12-C13 179°, 0.0
2: C1-C2-C4-C5 -11°; C2-C4-C5-N6 101°; C5-N6-C7-C8 80°; N6-C7-C8-C9 65°; C10-C11-O12-C13 178°, 0.8
3: C1-C2-C4-C5 -7°; C2-C4-C5-N6 103°; C5-N6-C7-C8 -177°; N6-C7-C8-C9 170°; C10-C11-O12-C13 -180°, 3.5
4: C1-C2-C4-C5 130°; C2-C4-C5-N6 102°; C5-N6-C7-C8 176°; N6-C7-C8-C9 25°; C10-C11-O12-C13 1°, 3.7
5: C1-C2-C4-C5 132°; C2-C4-C5-N6 103°; C5-N6-C7-C8 -174°; N6-C7-C8-C9 150°; C10-C11-O12-C13 1°, 3.9

C=C(C)C/C(=N\Cc1ccc(OC)cc1)OC:

1: C1-C2-C4-C5 137°; C2-C4-C5-N6 -68°; C5-N6-C7-C8 107°; N6-C7-C8-C9 42°; C10-C11-O12-C13 178°, 0.0
2: C1-C2-C4-C5 136°; C2-C4-C5-N6 -70°; C5-N6-C7-C8 109°; N6-C7-C8-C9 -137°; C10-C11-O12-C13 0°, 0.0
3: C1-C2-C4-C5 126°; C2-C4-C5-N6 -83°; C5-N6-C7-C8 -82°; N6-C7-C8-C9 -40°; C10-C11-O12-C13 -180°, 1.7
4: C1-C2-C4-C5 -125°; C2-C4-C5-N6 83°; C5-N6-C7-C8 78°; N6-C7-C8-C9 -152°; C10-C11-O12-C13 180°, 1.9
5: C1-C2-C4-C5 -130°; C2-C4-C5-N6 81°; C5-N6-C7-C8 86°; N6-C7-C8-C9 35°; C10-C11-O12-C13 2°, 2.1

C=C(C)C/C(=N/Cc1ccncc1)OC:

1: C1-C2-C4-C5 133°; C2-C4-C5-N6 102°; C5-N6-C7-C8 83°; N6-C7-C8-C9 67°; C4-C5-O14-C15 -17°, 0.0
2: C1-C2-C4-C5 133°; C2-C4-C5-N6 104°; C5-N6-C7-C8 83°; N6-C7-C8-C9 -114°; C4-C5-O14-C15 -17°, 0.1
3: C1-C2-C4-C5 130°; C2-C4-C5-N6 102°; C5-N6-C7-C8 178°; N6-C7-C8-C9 -2°; C4-C5-O14-C15 -13°, 0.3

C=C(C)C/C(=N\Cc1ccncc1)OC:

1: C1-C2-C4-C5 -126°; C2-C4-C5-N6 76°; C5-N6-C7-C8 170°; N6-C7-C8-C9 3°; C4-C5-O14-C15 178°, 0.0
2: C1-C2-C4-C5 -2°; C2-C4-C5-N6 85°; C5-N6-C7-C8 -175°; N6-C7-C8-C9 -179°; C4-C5-O14-C15 178°, 0.0
3: C1-C2-C4-C5 122°; C2-C4-C5-N6 -80°; C5-N6-C7-C8 -178°; N6-C7-C8-C9 168°; C4-C5-O14-C15 -178°, 0.2
4: C1-C2-C4-C5 -127°; C2-C4-C5-N6 80°; C5-N6-C7-C8 83°; N6-C7-C8-C9 30°; C4-C5-O14-C15 178°, 0.4
5: C1-C2-C4-C5 123°; C2-C4-C5-N6 124°; C5-N6-C7-C8 -82°; N6-C7-C8-C9 -41°; C4-C5-O14-C15 180°, 1.7

C=C(C)C/N=C(/C)OC:

1: C1-C2-C4-N5 0°; C2-C4-N5-C6 -180°; N5-C6-O8-C9 180°, 0.0
2: C1-C2-C4-N5 124°; C2-C4-N5-C6 -177°; N5-C6-O8-C9 -177°, 0.3
3: C1-C2-C4-N5 -3°; C2-C4-N5-C6 93°; N5-C6-O8-C9 178°, 1.8
4: C1-C2-C4-N5 120°; C2-C4-N5-C6 -93°; N5-C6-O8-C9 180°, 2.4

C=C(C)C/N=C(\C)OC:

1: C1-C2-C4-N5 -5°; C2-C4-N5-C6 92°; N5-C6-O8-C9 -1°, 0.0
2: C1-C2-C4-N5 -124°; C2-C4-N5-C6 97°; N5-C6-O8-C9 0°, 1.0
3: C1-C2-C4-N5 0°; C2-C4-N5-C6 -179°; N5-C6-O8-C9 0°, 1.8
4: C1-C2-C4-N5 124°; C2-C4-N5-C6 -180°; N5-C6-O8-C9 0°, 2.5
5: C1-C2-C4-N5 -117°; C2-C4-N5-C6 -115°; N5-C6-O8-C9 -1°, 3.7